## Conformers of CSCC(=O)Nc1cccc(CN)c1, computed (gas phase, atoms numbered as in the SMILES, hydrogens last, from a machine-learned potential, ±0.4 kJ/mol)

| conformer | shape | ΔE (kJ/mol) |
| --- | --- | --- |
| 1 | C1-S2-C3-C4 -68°; S2-C3-C4-O5 155°; C3-C4-N6-C7 -178°; C4-N6-C7-C8 1°; C10-C11-C12-N13 -147° | 0.0 |
| 2 | C1-S2-C3-C4 66°; S2-C3-C4-O5 -152°; C3-C4-N6-C7 179°; C4-N6-C7-C8 178°; C10-C11-C12-N13 -94° | 0.6 |
| 3 | C1-S2-C3-C4 -68°; S2-C3-C4-O5 155°; C3-C4-N6-C7 -178°; C4-N6-C7-C8 -177°; C10-C11-C12-N13 -37° | 0.9 |
| 4 | C1-S2-C3-C4 67°; S2-C3-C4-O5 -154°; C3-C4-N6-C7 178°; C4-N6-C7-C8 -1°; C10-C11-C12-N13 -83° | 1.6 |
| 5 | C1-S2-C3-C4 68°; S2-C3-C4-O5 -155°; C3-C4-N6-C7 177°; C4-N6-C7-C8 -176°; C10-C11-C12-N13 -126° | 4.4 |